Enthalpies of isomers of C3HN3O4S (calculated, isolated molecules, 298.15 K, ±2 kJ/mol):

isomer: enthalpy above the lowest of these (kJ/mol)
- O=[N+]([O-])c1csc([N+](=O)[O-])n1: 318
- O=C(O)c1nc([N+](=O)[O-])ns1: 0